Computed conformers (gas phase, atoms numbered as in the SMILES, hydrogens last, ±0.4 kJ/mol)

CCC(=O)/C=C(/O)C#N:

conformer: shape, energy above the lowest (kJ/mol)
- 1: C1-C2-C3-O4 0°; C2-C3-C5-C6 -180°; C5-C6-O7-H16 180°, 0.0
- 2: C1-C2-C3-O4 0°; C2-C3-C5-C6 0°; C5-C6-O7-H16 179°, 2.3
- 3: C1-C2-C3-O4 0°; C2-C3-C5-C6 0°; C5-C6-O7-H16 0°, 2.6
- 4: C1-C2-C3-O4 105°; C2-C3-C5-C6 176°; C5-C6-O7-H16 -180°, 4.6

CCC(=O)/C=C(\O)C#N:

- 1: C1-C2-C3-O4 0°; C2-C3-C5-C6 -180°; C5-C6-O7-H16 0°; hydrogen bond O7-H···O4 1.68 Å, 0.0
- 2: C1-C2-C3-O4 -102°; C2-C3-C5-C6 -178°; C5-C6-O7-H16 0°; hydrogen bond O7-H···O4 1.67 Å, 3.5

CCC(=O)/C=C(\O)C(C)C:

- 1: C1-C2-C3-O4 0°; C2-C3-C5-C6 180°; C5-C6-O7-H17 0°; C5-C6-C8-C9 -119°; hydrogen bond O7-H···O4 1.65 Å, 0.0
- 2: C1-C2-C3-O4 2°; C2-C3-C5-C6 -179°; C5-C6-O7-H17 0°; C5-C6-C8-C9 12°; hydrogen bond O7-H···O4 1.65 Å, 1.2
- 3: C1-C2-C3-O4 -100°; C2-C3-C5-C6 -177°; C5-C6-O7-H17 0°; C5-C6-C8-C9 -117°; hydrogen bond O7-H···O4 1.63 Å, 2.9
- 4: C1-C2-C3-O4 -64°; C2-C3-C5-C6 -179°; C5-C6-O7-H17 0°; C5-C6-C8-C9 118°; hydrogen bond O7-H···O4 1.62 Å, 2.9
- 5: C1-C2-C3-O4 -102°; C2-C3-C5-C6 -178°; C5-C6-O7-H17 0°; C5-C6-C8-C9 10°; hydrogen bond O7-H···O4 1.63 Å, 4.1